## Computed geometry (gas phase, Å, at the energy minimum)

### O=C(N[C@H]1CCCCO1)[C@@H]1C[C@H]2CCS[C@H]21, C12H19NO2S

Rotational constants (GHz): 0.743, 0.355, 0.264

35
O=C(N[C@H]1CCCCO1)[C@@H]1C[C@H]2CCS[C@H]21
H 1.177 3.126 3.515
H 1.859 2.913 1.085
H -1.752 -0.709 -1.292
H 1.284 -1.323 -3.513
H 1.274 -0.377 -1.204
C 0.353 -0.243 -1.768
S -0.576 -2.002 0.375
C 0.323 -1.050 -3.082
H -0.275 -0.527 -3.823
H -0.203 2.937 -0.918
H 0.504 -4.144 0.251
C -0.186 -3.606 -0.396
H 1.430 -2.902 -1.613
H 0.927 0.685 0.613
H -0.574 1.472 4.328
C 0.850 2.682 1.428
C 0.837 2.292 2.901
H 0.232 3.571 1.277
O -0.421 1.695 -2.932
C -1.025 0.751 2.361
H -1.101 -4.190 -0.496
C -0.562 1.845 3.303
N 0.180 2.012 -0.789
C -0.774 -1.177 -1.223
C 0.279 1.568 0.564
H -2.048 0.441 2.564
O -1.021 1.194 1.007
C 0.412 -3.271 -1.755
C -0.003 1.218 -1.893
C -0.454 -2.172 -2.363
H -0.376 -0.126 2.459
H 1.539 1.469 3.063
H 0.461 -4.150 -2.399
H -1.317 -2.589 -2.879
H -1.255 2.687 3.245

### CC(=O)[C@]12CCN[C@H]1C2, C7H11NO

Rotational constants (GHz): 3.086, 1.344, 1.100

20
CC(=O)[C@]12CCN[C@H]1C2
C -0.535 0.941 -1.778
H 1.181 -2.438 0.141
H -1.509 1.827 0.497
H -0.453 -2.737 0.706
H -0.356 0.743 -2.832
C 0.520 -2.345 1.003
O 0.774 -0.524 2.510
H -0.048 -1.139 -1.351
C 0.634 1.366 0.182
H 0.918 -2.921 1.832
C 0.403 -0.898 1.413
H 1.567 1.536 0.698
N 0.581 1.715 -1.213
H 1.446 1.414 -1.645
C -0.148 0.058 0.426
H -1.701 -0.702 -0.916
C -0.628 1.399 0.951
H -1.445 1.533 -1.708
C -0.671 -0.346 -0.935
H -0.532 1.518 2.020